# Conformers, calculated (isolated molecules, atoms numbered as in the SMILES, hydrogens last, from a machine-learned potential, ±0.1 kcal/mol)

## C[C@]1(B(O)O)CCC[C@H]2[C@@H]1NCCC[C@H]2C#N

conformer: shape | energy above the lowest (kcal/mol)
1: C1-C2-B3-O4 -93°; C2-B3-O4-H21 -6°; C2-B3-O5-H22 -176°; C1 on C2 equatorial; B3 on C2 axial; C15 on C9 equatorial; N11 on C10 axial | 0.00
2: C1-C2-B3-O4 -88°; C2-B3-O4-H21 175°; C2-B3-O5-H22 5°; C1 on C2 equatorial; B3 on C2 axial; C15 on C9 equatorial; N11 on C10 axial | 0.86
3: C1-C2-B3-O4 88°; C2-B3-O4-H21 -176°; C2-B3-O5-H22 175°; C1 on C2 equatorial; B3 on C2 axial; C15 on C9 equatorial; N11 on C10 axial | 2.53
4: C1-C2-B3-O4 -90°; C2-B3-O4-H21 175°; C2-B3-O5-H22 -176°; C1 on C2 equatorial; B3 on C2 axial; C15 on C9 equatorial; N11 on C10 axial | 3.27

## C[C@]1(B(O)O)CCS[C@](CC[C@@]23CCCN[C@H]2CCC3)(NN)C1

1: C1-C2-B3-O4 76°; C2-B3-O4-H27 6°; C2-B3-O5-H28 174°; S8-C9-C10-C11 40°; C9-C10-C11-C12 -174°; C1 on C2 equatorial; B3 on C2 axial; C10 on C9 axial; N21 on C9 equatorial; C11 on C12 axial; C20 on C12 equatorial; C18 on C17 equatorial | 0.00
2: C1-C2-B3-O4 64°; C2-B3-O4-H27 -177°; C2-B3-O5-H28 175°; S8-C9-C10-C11 -79°; C9-C10-C11-C12 76°; C1 on C2 equatorial; B3 on C2 axial; C10 on C9 axial; N21 on C9 equatorial; C11 on C12 axial; C20 on C12 equatorial; C18 on C17 equatorial | 5.55

## C[C@]1(B(O)O)CCS[C@@](CC[C@]23CCCN[C@H]2CCC3)(NN)C1

1: C1-C2-B3-O4 -70°; C2-B3-O4-H27 176°; C2-B3-O5-H28 16°; S8-C9-C10-C11 -69°; C9-C10-C11-C12 159° | 0.00
2: C1-C2-B3-O4 61°; C2-B3-O4-H27 -179°; C2-B3-O5-H28 1°; S8-C9-C10-C11 178°; C9-C10-C11-C12 -166° | 1.52
3: C1-C2-B3-O4 -106°; C2-B3-O4-H27 175°; C2-B3-O5-H28 -164°; S8-C9-C10-C11 -66°; C9-C10-C11-C12 178°; hydrogen bond N22-H···O5 2.27 Å | 2.32
4: C1-C2-B3-O4 -106°; C2-B3-O4-H27 175°; C2-B3-O5-H28 -165°; S8-C9-C10-C11 -44°; C9-C10-C11-C12 -75°; hydrogen bond N22-H···O5 2.28 Å | 7.38

## C[C@]1(B(O)O)CCS[C@H]1C(=O)Cn1nnnc1CN[C@H]1C[C@@H]1C=O

1: C1-C2-B3-O4 -137°; C2-B3-O4-H28 -178°; C2-B3-O5-H29 162°; S8-C9-C10-O11 -132°; C9-C10-C12-N13 152°; hydrogen bond O5-H···N14 2.24 Å | 0.00
2: C1-C2-B3-O4 -162°; C2-B3-O4-H28 -177°; C2-B3-O5-H29 170°; S8-C9-C10-O11 51°; C9-C10-C12-N13 -102° | 5.57

## C[C@]1(B(O)O)CCS[C@H]1C(=O)Cn1nnnc1CN[C@@H]1C[C@H]1C=O

1: C1-C2-B3-O4 77°; C2-B3-O4-H28 160°; C2-B3-O5-H29 176°; S8-C9-C10-O11 100°; C9-C10-C12-N13 -169°; hydrogen bond O4-H···N19 2.17 Å; hydrogen bond N19-H···O11 2.07 Å | 0.00
2: C1-C2-B3-O4 -162°; C2-B3-O4-H28 -168°; C2-B3-O5-H29 1°; S8-C9-C10-O11 -153°; C9-C10-C12-N13 148° | 3.35
3: C1-C2-B3-O4 -145°; C2-B3-O4-H28 -174°; C2-B3-O5-H29 167°; S8-C9-C10-O11 -139°; C9-C10-C12-N13 147° | 4.96
4: C1-C2-B3-O4 -115°; C2-B3-O4-H28 -167°; C2-B3-O5-H29 170°; S8-C9-C10-O11 -104°; C9-C10-C12-N13 143° | 5.62
5: C1-C2-B3-O4 18°; C2-B3-O4-H28 177°; C2-B3-O5-H29 -169°; S8-C9-C10-O11 -139°; C9-C10-C12-N13 167° | 6.13

## C[C@]1(B(O)O)CNC[C@H]1CSCC(=O)c1nc[nH]n1

1: C1-C2-B3-O4 -91°; C2-B3-O4-H23 176°; C2-B3-O5-H24 5°; C8-C9-C10-S11 -77°; C9-C10-S11-C12 -92°; hydrogen bond O5-H···O14 1.89 Å | 0.00
2: C1-C2-B3-O4 -92°; C2-B3-O4-H23 176°; C2-B3-O5-H24 9°; C8-C9-C10-S11 -69°; C9-C10-S11-C12 -59°; hydrogen bond O5-H···O14 1.95 Å | 0.46
3: C1-C2-B3-O4 -138°; C2-B3-O4-H23 -174°; C2-B3-O5-H24 175°; C8-C9-C10-S11 -167°; C9-C10-S11-C12 -170° | 5.92
4: C1-C2-B3-O4 5°; C2-B3-O4-H23 -180°; C2-B3-O5-H24 179°; C8-C9-C10-S11 -61°; C9-C10-S11-C12 -96° | 6.23
5: C1-C2-B3-O4 31°; C2-B3-O4-H23 175°; C2-B3-O5-H24 -175°; C8-C9-C10-S11 -67°; C9-C10-S11-C12 174° | 6.30